Conformers (calculated, gas phase, atoms numbered as in the SMILES, hydrogens last, ±0.4 kJ/mol):

**C=C(C)CP(C)(C)=O**

| conformer | shape | relative energy (kJ/mol) |
| --- | --- | --- |
| 1 | C1-C2-C4-P5 102°; C2-C4-P5-C6 -68° | 0.00 |
| 2 | C1-C2-C4-P5 -87°; C2-C4-P5-C6 -46° | 5.85 |
| 3 | C1-C2-C4-P5 -68°; C2-C4-P5-C6 -57° | 7.85 |
| 4 | C1-C2-C4-P5 0°; C2-C4-P5-C6 -57° | 17.78 |

**C#CCN(C)C(=O)CCC=C**

| conformer | shape | relative energy (kJ/mol) |
| --- | --- | --- |
| 1 | C2-C3-N4-C5 63°; C3-N4-C6-O7 -8°; N4-C6-C8-C9 -175°; C6-C8-C9-C10 70°; C8-C9-C10-C11 115° | 0.00 |
| 2 | C2-C3-N4-C5 -76°; C3-N4-C6-O7 -166°; N4-C6-C8-C9 173°; C6-C8-C9-C10 -70°; C8-C9-C10-C11 -116° | 0.28 |
| 3 | C2-C3-N4-C5 -76°; C3-N4-C6-O7 -169°; N4-C6-C8-C9 -177°; C6-C8-C9-C10 70°; C8-C9-C10-C11 117° | 0.70 |
| 4 | C2-C3-N4-C5 -63°; C3-N4-C6-O7 8°; N4-C6-C8-C9 -178°; C6-C8-C9-C10 -177°; C8-C9-C10-C11 -119° | 0.95 |
| 5 | C2-C3-N4-C5 -76°; C3-N4-C6-O7 -167°; N4-C6-C8-C9 177°; C6-C8-C9-C10 178°; C8-C9-C10-C11 118° | 1.15 |